Calculated positions (bohr), a relaxed molecule. Atoms in the order of the SMILES, hydrogens last

**O=C(OCS)OCc1ccc(F)cc1**

| atom | x (bohr) | y (bohr) | z (bohr) |
| --- | --- | --- | --- |
| O1 | 2.121 | -2.287 | 2.497 |
| C2 | 1.988 | -3.195 | 0.414 |
| O3 | 3.938 | -4.033 | -0.948 |
| C4 | 6.340 | -3.667 | 0.232 |
| S5 | 7.495 | -0.480 | 0.059 |
| O6 | -0.105 | -3.565 | -0.920 |
| C7 | -2.388 | -2.631 | 0.260 |
| C8 | -2.698 | 0.156 | -0.127 |
| C9 | -3.533 | 1.077 | -2.450 |
| C10 | -3.800 | 3.657 | -2.858 |
| C11 | -3.224 | 5.287 | -0.897 |
| F12 | -3.488 | 7.781 | -1.269 |
| C13 | -2.397 | 4.444 | 1.432 |
| C14 | -2.129 | 1.855 | 1.803 |
| H15 | 6.252 | -4.280 | 2.186 |
| H16 | 7.639 | -4.834 | -0.840 |
| H17 | 6.059 | 0.398 | 1.944 |
| H18 | -2.350 | -3.109 | 2.258 |
| H19 | -3.880 | -3.683 | -0.678 |
| H20 | -3.975 | -0.233 | -3.956 |
| H21 | -4.445 | 4.405 | -4.642 |
| H22 | -1.968 | 5.789 | 2.905 |
| H23 | -1.448 | 1.147 | 3.592 |

Double bond: O1=C2
Aromatic bonds: C8:C9, C8:C14, C9:C10, C10:C11, C11:C13, C13:C14